**Electron affinities of radicals, calculated (gas phase, 298.15 K, machine-learned potential, ±2 kJ/mol)**

radical	anion	electron affinity (kJ/mol)
CN(C)c1cc2cccc([NH])c2[nH]1	CN(C)c1cc2cccc([NH-])c2[nH]1	146
C=CCC(=O)[CH]SC	C=CCC(=O)[CH-]SC	187
CN(Cc1ccccc1)C(=O)[CH]Cl	CN(Cc1ccccc1)C(=O)[CH-]Cl	189
C=C[CH]C(=O)CSC	C=C[CH-]C(=O)CSC	192
N#C[C]1CCN(C=O)C(=O)C1	N#C[C-]1CCN(C=O)C(=O)C1	193
[CH2]C(=O)Nc1cc(C2CC2)ccn1	[CH2-]C(=O)Nc1cc(C2CC2)ccn1	194
CC(=N[O])c1ccc(Cl)cc1	CC(=N[O-])c1ccc(Cl)cc1	200
CN(C)C1=Cc2cccc(N)c2[N]1	CN(C)c1cc2cccc(N)c2[n-]1	203
CC(=O)[C](O)C(=O)OCC(C)(C)C	CC(=O)[C-](O)C(=O)OCC(C)(C)C	215
CC(=O)OC1CCCCC1[O]	CC(=O)OC1CCCCC1[O-]	215
[CH2]C(=O)OC1CCCCC1O	[CH2-]C(=O)OC1CCCCC1O	215
[CH2]C(=O)C(O)C(=O)OCC(C)(C)C	[CH2-]C(=O)C(O)C(=O)OCC(C)(C)C	252
[CH2]C(=O)Oc1cc(Br)on1	[CH2-]C(=O)Oc1cc(Br)on1	253
N#CC1[CH]C(=O)N(C=O)CC1	N#CC1[CH-]C(=O)N(C=O)CC1	268
CC(=O)C([O])C(=O)OCC(C)(C)C	CC(=O)C([O-])C(=O)OCC(C)(C)C	276
CC(=O)[N]c1cc(C2CC2)ccn1	CC(=O)[N-]c1cc(C2CC2)ccn1	280
N#Cn1cnc(C([O])F)n1	N#Cn1cnc(C([O-])F)n1	335